## Computed conformers (gas phase, atoms numbered as in the SMILES, hydrogens last, from a machine-learned potential, ±0.004 eV)

### CCO/C=C/[C@@]1(Br)C[C@@H](C(C)=O)[C@H](OCC)[C@@H]1SC

conformer,shape,relative energy (eV)
1,C1-C2-O3-C4 -180°; C2-O3-C4-C5 1°; C4-C5-C6-Br7 111°; C8-C9-C10-C11 -171°; C9-C13-O14-C15 -47°,0.000
2,C1-C2-O3-C4 -178°; C2-O3-C4-C5 -2°; C4-C5-C6-Br7 -121°; C8-C9-C10-C11 -164°; C9-C13-O14-C15 159°,0.004
3,C1-C2-O3-C4 -180°; C2-O3-C4-C5 -1°; C4-C5-C6-Br7 -115°; C8-C9-C10-C11 -91°; C9-C13-O14-C15 78°,0.016
4,C1-C2-O3-C4 -175°; C2-O3-C4-C5 -179°; C4-C5-C6-Br7 -117°; C8-C9-C10-C11 -167°; C9-C13-O14-C15 158°,0.045
5,C1-C2-O3-C4 176°; C2-O3-C4-C5 164°; C4-C5-C6-Br7 14°; C8-C9-C10-C11 -163°; C9-C13-O14-C15 142°,0.066

### CCO/C=C/[C@@]1(Br)C[C@@H](C(C)=O)[C@H](OCC)[C@H]1SC

conformer,shape,relative energy (eV)
1,C1-C2-O3-C4 180°; C2-O3-C4-C5 0°; C4-C5-C6-Br7 -111°; C8-C9-C10-C11 -160°; C9-C13-O14-C15 168°,0.000
2,C1-C2-O3-C4 180°; C2-O3-C4-C5 1°; C4-C5-C6-Br7 4°; C8-C9-C10-C11 -168°; C9-C13-O14-C15 168°,0.017
3,C1-C2-O3-C4 -180°; C2-O3-C4-C5 -1°; C4-C5-C6-Br7 -134°; C8-C9-C10-C11 -148°; C9-C13-O14-C15 141°,0.027
4,C1-C2-O3-C4 78°; C2-O3-C4-C5 2°; C4-C5-C6-Br7 -112°; C8-C9-C10-C11 -156°; C9-C13-O14-C15 169°,0.029
5,C1-C2-O3-C4 -180°; C2-O3-C4-C5 1°; C4-C5-C6-Br7 4°; C8-C9-C10-C11 -106°; C9-C13-O14-C15 168°,0.034